## Conformers, computed (isolated molecules, atoms numbered as in the SMILES, hydrogens last, from a machine-learned potential, ±0.1 kcal/mol)

### Cc1ccc(N(C(=O)O)S(C)(=O)=O)cc1

| conformer | shape | energy above the lowest (kcal/mol) |
| --- | --- | --- |
| 1 | C4-C5-N6-C7 114°; C5-N6-C7-O8 -2°; N6-C7-O9-H21 3°; C5-N6-S10-C11 -73°; hydrogen bond O9-H···O12 1.69 Å | 0.00 |
| 2 | C4-C5-N6-C7 -67°; C5-N6-C7-O8 -1°; N6-C7-O9-H21 4°; C5-N6-S10-C11 -76°; hydrogen bond O9-H···O12 1.70 Å | 0.02 |
| 3 | C4-C5-N6-C7 -79°; C5-N6-C7-O8 173°; N6-C7-O9-H21 179°; C5-N6-S10-C11 -120° | 0.79 |
| 4 | C4-C5-N6-C7 90°; C5-N6-C7-O8 -178°; N6-C7-O9-H21 -179°; C5-N6-S10-C11 125° | 0.80 |
| 5 | C4-C5-N6-C7 -103°; C5-N6-C7-O8 -169°; N6-C7-O9-H21 -179°; C5-N6-S10-C11 114° | 0.81 |

### COC(=O)[C@@H](c1ccccc1)C(C)C

| conformer | shape | energy above the lowest (kcal/mol) |
| --- | --- | --- |
| 1 | C1-O2-C3-O4 2°; O2-C3-C5-C6 96°; C3-C5-C6-C7 59°; C3-C5-C12-C13 60° | 0.00 |
| 2 | C1-O2-C3-O4 -2°; O2-C3-C5-C6 -74°; C3-C5-C6-C7 74°; C3-C5-C12-C13 54° | 0.99 |
| 3 | C1-O2-C3-O4 1°; O2-C3-C5-C6 109°; C3-C5-C6-C7 38°; C3-C5-C12-C13 -70° | 1.91 |
| 4 | C1-O2-C3-O4 2°; O2-C3-C5-C6 72°; C3-C5-C6-C7 -138°; C3-C5-C12-C13 162° | 2.02 |

### CC(=O)[C@@H](O)C(=O)OCC(C)(C)C

| conformer | shape | energy above the lowest (kcal/mol) |
| --- | --- | --- |
| 1 | C1-C2-C4-O5 -27°; C2-C4-O5-H18 112°; C2-C4-C6-O7 -110°; C4-C6-O8-C9 -172°; C6-O8-C9-C10 104°; hydrogen bond O5-H···O7 2.04 Å | 0.00 |
| 2 | C1-C2-C4-O5 168°; C2-C4-O5-H18 14°; C2-C4-C6-O7 84°; C4-C6-O8-C9 179°; C6-O8-C9-C10 179°; hydrogen bond O5-H···O3 2.00 Å | 0.02 |
| 3 | C1-C2-C4-O5 -31°; C2-C4-O5-H18 118°; C2-C4-C6-O7 -117°; C4-C6-O8-C9 -178°; C6-O8-C9-C10 176°; hydrogen bond O5-H···O7 2.02 Å | 0.03 |
| 4 | C1-C2-C4-O5 167°; C2-C4-O5-H18 16°; C2-C4-C6-O7 83°; C4-C6-O8-C9 175°; C6-O8-C9-C10 -106°; hydrogen bond O5-H···O3 2.01 Å | 0.17 |
| 5 | C1-C2-C4-O5 169°; C2-C4-O5-H18 14°; C2-C4-C6-O7 85°; C4-C6-O8-C9 -178°; C6-O8-C9-C10 106°; hydrogen bond O5-H···O3 2.00 Å | 0.33 |

### C[C@@H]1NC[C@@]2(C)C[C@@H](CNc3nc([Si](C)(C)C)n[nH]3)C[C@H]2N1

| conformer | shape | energy above the lowest (kcal/mol) |
| --- | --- | --- |
| 1 | C7-C8-C9-N10 -61°; C8-C9-N10-C11 95°; C9-N10-C11-N12 12°; N12-C13-Si14-C15 164°; C1 on C2 equatorial; C6 on C5 axial; C7 on C5 equatorial; C20 on C21 axial | 0.00 |
| 2 | C7-C8-C9-N10 -180°; C8-C9-N10-C11 63°; C9-N10-C11-N12 -150°; N12-C13-Si14-C15 172°; C1 on C2 equatorial; C6 on C5 axial; C7 on C5 equatorial; C20 on C21 axial | 0.28 |
| 3 | C7-C8-C9-N10 179°; C8-C9-N10-C11 61°; C9-N10-C11-N12 -145°; N12-C13-Si14-C15 50°; C1 on C2 equatorial; C6 on C5 axial; C7 on C5 equatorial; C20 on C21 axial | 0.42 |
| 4 | C7-C8-C9-N10 -63°; C8-C9-N10-C11 175°; C9-N10-C11-N12 -11°; N12-C13-Si14-C15 -55°; C1 on C2 equatorial; C6 on C5 axial; C7 on C5 equatorial; C20 on C21 axial | 0.59 |
| 5 | C7-C8-C9-N10 -64°; C8-C9-N10-C11 80°; C9-N10-C11-N12 -135°; N12-C13-Si14-C15 174°; C1 on C2 equatorial; C6 on C5 axial; C7 on C5 equatorial; C20 on C21 axial | 0.89 |